Computed reaction thermochemistry (gas phase, 298.15 K, machine-learned potential, ±2 kJ/mol)

reaction,type,ΔH (kJ/mol)
CS(=O)CC(C)(C)C + ClCl (chlorine) -> CS(=O)C(Cl)C(C)(C)C + Cl (hydrogen chloride),chlorination of a saturated carbon,-116.0
CS(=O)CC(C)(C)C + C (methane) -> CC(C)C (isobutane) + CCS(C)=O,exchange of groups with methane,16.5
CS(=O)CC(C)(C)C + C (methane) -> CC(C)(C)C (neopentane) + CS(C)=O (dimethyl sulfoxide),exchange of groups with methane,8.1
CS(=O)CC(C)(C)C + ClCl (chlorine) -> CS(=O)CC(C)(C)CCl + Cl (hydrogen chloride),chlorination of a saturated carbon,-122.6
CS(=O)CC(F)(F)F + ClCl (chlorine) -> CS(=O)C(Cl)C(F)(F)F + Cl (hydrogen chloride),chlorination of a saturated carbon,-94.1
CS(=O)CC(F)(F)F + C (methane) -> CCS(C)=O + FC(F)F (fluoroform),exchange of groups with methane,13.7
CS(=O)CC(F)(F)F + ClCl (chlorine) -> O=S(CCl)CC(F)(F)F + Cl (hydrogen chloride),chlorination of a saturated carbon,-101.3
CS(=O)CC(F)(F)F + C (methane) -> CC(F)(F)F + CS(C)=O (dimethyl sulfoxide),exchange of groups with methane,-17.4
CS(=O)CC(F)F + C (methane) -> CCS(C)=O + FCF,exchange of groups with methane,24.4
CS(=O)CC(F)F + C (methane) -> CC(F)F + CS(C)=O (dimethyl sulfoxide),exchange of groups with methane,-3.5
CS(=O)CC(F)F + ClCl (chlorine) -> CS(=O)CC(F)(F)Cl + Cl (hydrogen chloride),chlorination of a saturated carbon,-114.8
CS(=O)CC(F)F + ClCl (chlorine) -> CS(=O)C(Cl)C(F)F + Cl (hydrogen chloride),chlorination of a saturated carbon,-103.0
CS(=O)CC1CCC1 + [H][H] (hydrogen) -> CCC(C)CS(C)=O,opening of the four-membered ring with hydrogen,-145.9
CS(=O)CC1CCC1 + C (methane) -> CC1CCC1 (methylcyclobutane) + CS(C)=O (dimethyl sulfoxide),exchange of groups with methane,15.6
CS(=O)CC1CCC1 + ClCl (chlorine) -> CS(=O)CC1CCC1Cl + Cl (hydrogen chloride),chlorination of a saturated carbon,-135.3
CS(=O)CC1CCC1 + [H][H] (hydrogen) -> CCCCCS(C)=O,opening of the four-membered ring with hydrogen,-141.3
CS(=O)CF + ClCl (chlorine) -> O=S(CF)CCl + Cl (hydrogen chloride),chlorination of a saturated carbon,-101.4
CS(=O)CF + ClCl (chlorine) -> CS(=O)C(F)Cl + Cl (hydrogen chloride),chlorination of a saturated carbon,-119.4
CS(=O)COC(F)(F)F + ClCl (chlorine) -> O=S(CCl)COC(F)(F)F + Cl (hydrogen chloride),chlorination of a saturated carbon,-100.2
CS(=O)COC(F)(F)F + ClCl (chlorine) -> CS(=O)C(Cl)OC(F)(F)F + Cl (hydrogen chloride),chlorination of a saturated carbon,-113.0
CS(=O)CS(C)(=O)=O + ClCl (chlorine) -> CS(=O)CS(=O)(=O)CCl + Cl (hydrogen chloride),chlorination of a saturated carbon,-96.2
CS(=O)CS(C)(=O)=O + ClCl (chlorine) -> CS(=O)(=O)CS(=O)CCl + Cl (hydrogen chloride),chlorination of a saturated carbon,-104.8
CS(=O)CS(C)=O + ClCl (chlorine) -> CS(=O)C(Cl)S(C)=O + Cl (hydrogen chloride),chlorination of a saturated carbon,-103.8
CS(=O)CS(C)=O + ClCl (chlorine) -> CS(=O)CS(=O)CCl + Cl (hydrogen chloride),chlorination of a saturated carbon,-103.9